Isomers (computed, isolated molecules, 298.15 K)

C6H10O3S (±0.2 kcal/mol)

isomer                  relative enthalpy (kcal/mol)
C/C=C/C(=O)CS(C)(=O)=O  0.0
C/C=C\C(=O)CS(C)(=O)=O  2.5

C12H11NO (±0.2 kcal/mol)

isomer                     relative enthalpy (kcal/mol)
C=C(C#N)/C=C/c1ccc(OC)cc1  0.0
C=C(C#N)/C=C\c1ccc(OC)cc1  5.5

C15H23BNO2P (±0.3 kcal/mol)

isomer                                         relative enthalpy (kcal/mol)
CP(C)OB(O)[C@@H]1C[C@H]2CNCC[C@@H]2c2ccccc21   0.0
CP(C)OB(O)[C@@H]1C[C@@H]2CNCC[C@H]2c2ccccc21   2.0
CP(C)OB(O)[C@@H]1C[C@H]2CNCC[C@H]2c2ccccc21    2.1
CP(C)OB(O)[C@@H]1C[C@@H]2CNCC[C@@H]2c2ccccc21  2.6

C6H10O4S2 (±0.5 kcal/mol)

isomer                     relative enthalpy (kcal/mol)
CC(=O)OCSSCCC(=O)O         0.0
CSCC(=O)OC(=O)C[S@@](C)=O  34.6
CSCC(=O)C(=O)CS(C)(=O)=O   40.0

C21H16N2O (±0.3 kcal/mol)

isomer                                 relative enthalpy (kcal/mol)
O/N=C/c1cnc2c(Cc3cccc4ccccc34)cccc2c1  0.0
O/N=C\c1cnc2c(Cc3cccc4ccccc34)cccc2c1  1.6

C17H23ClN4O2 (±0.3 kcal/mol)

isomer                                                        relative enthalpy (kcal/mol)
NC[C@@]1(/N=C/[C@@H]2CCC[C@@H](OC(=O)c3cccnn3)C2)CC[C@H]1Cl   0.0
NC[C@@]1(/N=C/[C@H]2CCC[C@H](OC(=O)c3cccnn3)C2)CC[C@@H]1Cl    1.3
NC[C@@]1(/N=C/[C@@H]2CCC[C@@H](OC(=O)c3cccnn3)C2)CC[C@@H]1Cl  1.5
NC[C@@]1(/N=C/[C@@H]2CCC[C@H](OC(=O)c3cccnn3)C2)CC[C@@H]1Cl   3.2